Conformers of ON[C@@H]1C[C@@]2(CCc3ccccc3)NC[C@@]2(C#C[C@H]2NCCS2)S1, computed (isolated molecules, atoms numbered as in the SMILES, hydrogens last, ±0.004 eV)

conformer	shape	ΔE (eV)
1	H25-O1-N2-C3 112°; O1-N2-C3-C4 42°; C4-C5-C6-C7 -49°; C5-C6-C7-C8 -161°; C6-C7-C8-C9 170°	0.000
2	H25-O1-N2-C3 122°; O1-N2-C3-C4 176°; C4-C5-C6-C7 173°; C5-C6-C7-C8 -177°; C6-C7-C8-C9 92°	0.032
3	H25-O1-N2-C3 122°; O1-N2-C3-C4 176°; C4-C5-C6-C7 59°; C5-C6-C7-C8 173°; C6-C7-C8-C9 76°	0.049
4	H25-O1-N2-C3 117°; O1-N2-C3-C4 -81°; C4-C5-C6-C7 63°; C5-C6-C7-C8 -88°; C6-C7-C8-C9 -59°	0.073
5	H25-O1-N2-C3 123°; O1-N2-C3-C4 178°; C4-C5-C6-C7 62°; C5-C6-C7-C8 176°; C6-C7-C8-C9 100°	0.081